**Enthalpies of homolysis of CC(C)(C)C1CCCS1 (computed, gas phase, 298.15 K, ±2 kJ/mol)**

bond: radicals formed; enthalpy of homolysis (kJ/mol)
C-C: [CH3] (methyl radical) + C[C](C)C1CCCS1; 359.4
C-C: C[C](C)C (tert-butyl radical) + [CH]1CCCS1; 325.9
C-H: [CH2]C(C)(C)C1CCCS1 + [H] (hydrogen atom); 427.2
C-H: CC(C)(C)[C]1CCCS1 + [H] (hydrogen atom); 378.5
C-H: CC(C)(C)C1[CH]CCS1 + [H] (hydrogen atom); 407.6
C-H: CC(C)(C)C1C[CH]CS1 + [H] (hydrogen atom); 412.9
C-H: CC(C)(C)C1CC[CH]S1 + [H] (hydrogen atom); 382.6